Isomers of C9H14N4O2S (computed, isolated molecules, 298.15 K, ±1.1 kJ/mol)

isomer: enthalpy above the lowest of these (kJ/mol)
Sc1nnoc1CN[C@]12CCN[C@@H]1CCO2: 63.7
Sc1nnoc1CN[C@]12CCN[C@H]1CCO2: 0.0